## Reaction enthalpies from bond strengths (calculated, gas phase, 298.15 K, bond dissociation enthalpies in kcal/mol, ±0.5 kcal/mol)

OCC1CC1CCl + chloromethane, CCl → CC1CC1CO + dichloromethane, ClCCl
Broken: C-C in OCC1CC1CCl 98.4, C-Cl in chloromethane, CCl 83.6
Formed: C-C in CC1CC1CO 98.7, C-Cl in dichloromethane, ClCCl 78.8
ΔH = 182.0 - 177.5 = 4.5 kcal/mol

CN=C(CN(C)C)C(F)(F)F + chloromethane, CCl → methane, C + CN(C)CC(=NCCl)C(F)(F)F
Broken: H-C in CN=C(CN(C)C)C(F)(F)F 87.1, C-Cl in chloromethane, CCl 83.6
Formed: H-C in methane, C 104.7, C-Cl in CN(C)CC(=NCCl)C(F)(F)F 69.5
ΔH = 170.7 - 174.2 = -3.5 kcal/mol